Distorted molecules, calculated positions (Å) and forces (eV/Å, ±0.009). Atoms in the order of the SMILES, hydrogens last

# O=C(O)C[C@@H]1C(=O)NC(=O)[C@@H]1c1ccccc1

Energy above the relaxed shape: 1.797 eV

28
positions, forces
O -2.265 -0.228 -1.867 -0.633 1.725 -1.430
C -1.964 -1.101 -1.131 0.403 -0.676 0.537
O -2.852 -1.782 -0.409 -2.521 0.031 0.181
C -0.559 -1.585 -0.934 -0.197 3.323 3.323
C 0.472 -0.704 -1.676 -3.736 0.810 4.607
C 1.750 -1.295 -1.622 5.315 -2.920 -1.701
O 2.119 -2.486 -1.817 -1.422 3.213 0.926
N 2.682 -0.234 -1.520 -1.971 -1.097 -0.070
C 2.090 0.991 -1.238 -0.031 -1.767 1.251
O 2.692 1.981 -1.036 1.337 2.377 -0.069
C 0.639 0.761 -0.945 -0.453 -0.430 -5.884
C 0.233 0.950 0.391 -2.028 -0.306 2.943
C 0.944 0.364 1.433 0.609 0.223 1.162
C 0.459 0.479 2.770 0.861 -0.265 0.194
C -0.740 1.141 3.083 1.463 -1.720 -3.249
C -1.520 1.520 1.969 -0.183 1.656 2.012
C -1.056 1.534 0.692 2.119 -1.142 -0.692
H -3.812 -1.461 -0.610 2.698 -0.562 0.293
H -0.546 -2.525 -1.262 0.371 -3.898 -1.318
H -0.433 -1.642 0.233 0.206 0.192 -2.182
H 0.088 -0.581 -2.629 -0.328 0.432 -2.026
H 3.651 -0.409 -1.509 1.144 0.002 -0.109
H 0.053 1.444 -1.617 0.515 -0.385 0.622
H 1.964 -0.106 1.265 -1.488 0.527 0.154
H 1.090 0.028 3.567 -0.606 0.514 -0.559
H -1.054 1.179 4.067 -0.760 0.314 1.644
H -2.401 2.098 2.199 -0.470 -0.242 -0.160
H -1.637 1.970 -0.092 -0.213 0.077 -0.400

# CC(=O)Cc1cccc(-c2cccs2)c1

Energy above the relaxed shape: 0.527 eV

27
positions, forces
C -1.249 1.234 -3.325 -0.491 2.387 -1.200
C -1.940 0.328 -2.397 0.772 -1.499 0.695
O -2.930 0.588 -1.761 -0.287 0.294 -0.059
C -1.220 -1.036 -2.202 -1.266 0.336 0.727
C -0.049 -0.846 -1.279 1.409 -0.855 -1.071
C 1.258 -1.089 -1.750 -0.546 0.362 0.910
C 2.320 -0.929 -0.830 1.467 -0.785 -2.459
C 2.098 -0.573 0.477 0.886 0.352 0.185
C 0.786 -0.330 0.933 2.854 -0.080 1.021
C 0.608 0.104 2.318 -0.170 -0.442 -0.498
C -0.457 0.787 2.813 -1.244 0.432 -1.000
C -0.413 1.030 4.179 2.122 -0.962 1.149
C 0.743 0.504 4.750 -0.704 -0.084 -1.963
S 1.728 -0.302 3.554 -0.549 0.581 0.724
C -0.214 -0.523 0.054 -2.749 0.479 -0.397
H -0.180 1.358 -3.122 -0.191 -0.341 0.086
H -1.363 0.867 -4.361 0.149 -0.005 0.416
H -1.717 2.265 -3.305 0.470 -1.201 0.057
H -0.913 -1.439 -3.166 0.059 -0.069 0.078
H -1.961 -1.696 -1.703 0.435 0.248 -0.523
H 1.397 -1.403 -2.787 0.194 0.168 0.387
H 3.376 -1.107 -1.277 -1.782 0.365 1.236
H 2.994 -0.411 1.098 -0.757 -0.086 -0.086
H -1.292 1.113 2.190 0.358 -0.110 0.099
H -1.131 1.518 4.769 -0.820 0.584 0.396
H 1.034 0.520 5.754 0.399 0.024 1.180
H -1.228 -0.356 0.409 -0.019 -0.091 -0.095